# Vibrations, calculated (gas phase, harmonic)

## O=C/C=C/[C@H](O)[N+](=O)[O-], C4H5NO4

Vibrational wavenumbers, cm⁻¹: 57, 63, 126, 148, 187, 254, 321, 324, 381, 473, 536, 658, 708, 736, 860, 904, 982, 1016, 1019, 1134, 1196, 1238, 1280, 1313, 1357, 1400, 1416, 1424, 1635, 1696, 1758, 2939, 3115, 3168, 3205, 3750
Zero-point energy: 61.2 kcal/mol
Entropy at 298.15 K (vibrations below 60 cm^-1 counted as 60): 398.2 J/(mol K)
Rotational constants (GHz): 3.579, 0.779, 0.717

## O=C/C=C\[C@H](O)c1ccc([N+](=O)[O-])cc1, C10H9NO4

Vibrational wavenumbers, cm⁻¹: 27, 46, 55, 64, 128, 148, 186, 207, 267, 290, 318, 374, 403, 417, 466, 491, 526, 535, 598, 638, 667, 709, 750, 759, 787, 852, 861, 873, 899, 956, 986, 1001, 1006, 1018, 1035, 1044, 1106, 1128, 1135, 1196, 1226, 1229, 1251, 1321, 1332, 1352, 1387, 1413, 1435, 1440, 1453, 1537, 1586, 1652, 1654, 1657, 1734, 2982, 3006, 3161, 3176, 3184, 3227, 3238, 3239, 3738
Zero-point energy: 112.3 kcal/mol
Entropy at 298.15 K (vibrations below 60 cm^-1 counted as 60): 484.7 J/(mol K)
Rotational constants (GHz): 2.124, 0.242, 0.225

## O=C/C=C/[C@H](O)c1ccncc1, C9H9NO2

Vibrational wavenumbers, cm⁻¹: 22, 41, 106, 148, 157, 197, 242, 290, 326, 328, 376, 382, 526, 589, 613, 670, 692, 760, 799, 835, 887, 891, 975, 985, 1007, 1007, 1008, 1021, 1088, 1101, 1119, 1162, 1205, 1226, 1242, 1249, 1281, 1317, 1332, 1379, 1409, 1422, 1445, 1528, 1615, 1644, 1694, 1754, 2920, 2996, 3152, 3172, 3180, 3190, 3204, 3216, 3841
Zero-point energy: 102.9 kcal/mol
Entropy at 298.15 K (vibrations below 60 cm^-1 counted as 60): 435.8 J/(mol K)
Rotational constants (GHz): 1.997, 0.440, 0.417

## O=C/C=C\[C@H](O)c1ccncc1, C9H9NO2

Vibrational wavenumbers, cm⁻¹: 33, 54, 98, 149, 183, 215, 275, 327, 383, 386, 411, 484, 531, 591, 632, 676, 748, 753, 782, 830, 893, 900, 956, 983, 1002, 1007, 1008, 1019, 1044, 1090, 1095, 1123, 1227, 1229, 1238, 1247, 1280, 1327, 1363, 1413, 1435, 1442, 1452, 1533, 1612, 1651, 1652, 1734, 2978, 3003, 3162, 3166, 3174, 3183, 3185, 3228, 3741
Zero-point energy: 103.4 kcal/mol
Entropy at 298.15 K (vibrations below 60 cm^-1 counted as 60): 426.5 J/(mol K)
Rotational constants (GHz): 2.641, 0.491, 0.442

## C#C[C@H](O)CC(=O)CC1CC1, C9H12O2

Vibrational wavenumbers, cm⁻¹: 6, 46, 80, 90, 124, 176, 222, 250, 291, 358, 374, 427, 487, 538, 569, 575, 650, 667, 721, 775, 803, 817, 851, 861, 910, 930, 973, 1002, 1045, 1055, 1075, 1077, 1126, 1138, 1152, 1200, 1219, 1232, 1260, 1279, 1340, 1355, 1388, 1430, 1457, 1461, 1473, 1477, 1522, 1757, 2166, 3011, 3049, 3056, 3081, 3115, 3143, 3148, 3180, 3230, 3244, 3460, 3712
Zero-point energy: 119.6 kcal/mol
Entropy at 298.15 K (vibrations below 60 cm^-1 counted as 60): 447.6 J/(mol K)
Rotational constants (GHz): 1.961, 0.644, 0.572

## C#C[C@H](O)CC(=O)C[C@@H]1CO1, C8H10O3

Vibrational wavenumbers, cm⁻¹: 35, 48, 74, 96, 127, 165, 220, 257, 298, 360, 383, 428, 514, 535, 550, 595, 635, 646, 675, 788, 857, 864, 881, 951, 957, 969, 1041, 1082, 1106, 1123, 1160, 1168, 1182, 1224, 1257, 1274, 1286, 1306, 1353, 1393, 1436, 1445, 1455, 1470, 1534, 1757, 2184, 3018, 3042, 3062, 3089, 3116, 3125, 3146, 3214, 3464, 3777
Zero-point energy: 104.6 kcal/mol
Entropy at 298.15 K (vibrations below 60 cm^-1 counted as 60): 447.1 J/(mol K)
Rotational constants (GHz): 1.954, 0.586, 0.475